# Conformers, computed (isolated molecules, atoms numbered as in the SMILES, hydrogens last, ±0.004 eV)

## CC(C)CC(=O)C[C@H](O)c1ccc(C#N)cc1

conformer: shape | ΔE (eV)
- 1: C1-C2-C4-C5 168°; C2-C4-C5-O6 -17°; C4-C5-C7-C8 179°; C5-C7-C8-O9 -60°; C7-C8-O9-H30 64°; hydrogen bond O9-H···O6 2.08 Å | 0.000
- 2: C1-C2-C4-C5 70°; C2-C4-C5-O6 9°; C4-C5-C7-C8 121°; C5-C7-C8-O9 66°; C7-C8-O9-H30 -37°; hydrogen bond O9-H···O6 1.97 Å | 0.010
- 3: C1-C2-C4-C5 176°; C2-C4-C5-O6 -61°; C4-C5-C7-C8 -173°; C5-C7-C8-O9 -61°; C7-C8-O9-H30 62°; hydrogen bond O9-H···O6 2.05 Å | 0.011
- 4: C1-C2-C4-C5 61°; C2-C4-C5-O6 -104°; C4-C5-C7-C8 -151°; C5-C7-C8-O9 -175°; C7-C8-O9-H30 179° | 0.057
- 5: C1-C2-C4-C5 60°; C2-C4-C5-O6 -118°; C4-C5-C7-C8 143°; C5-C7-C8-O9 64°; C7-C8-O9-H30 -45°; hydrogen bond O9-H···O6 1.93 Å | 0.062

## C1N[C@H]2CC[C@H]3CC[C@@]32O1

- 1: differs in other angles | 0.000
- 2: differs in other angles | 0.144

## C1N[C@H]2CC[C@@H]3CC[C@]32O1

- 1: differs in other angles | 0.000
- 2: differs in other angles | 0.068

## C#C/C=C\C(=O)CCc1ccccc1

- 1: C3-C4-C5-O6 180°; C4-C5-C7-C8 -180°; C5-C7-C8-C9 180°; C7-C8-C9-C10 89° | 0.000
- 2: C3-C4-C5-O6 -171°; C4-C5-C7-C8 167°; C5-C7-C8-C9 -73°; C7-C8-C9-C10 -77° | 0.009
- 3: C3-C4-C5-O6 173°; C4-C5-C7-C8 -168°; C5-C7-C8-C9 76°; C7-C8-C9-C10 -98° | 0.010
- 4: C3-C4-C5-O6 174°; C4-C5-C7-C8 -79°; C5-C7-C8-C9 -179°; C7-C8-C9-C10 -106° | 0.023
- 5: C3-C4-C5-O6 -127°; C4-C5-C7-C8 -155°; C5-C7-C8-C9 78°; C7-C8-C9-C10 -85° | 0.035

## Cc1ccc([C@H](O)CC(=O)CC(C)(C)C)cc1

- 1: C4-C5-C6-O7 -158°; C5-C6-O7-H24 179°; C5-C6-C8-C9 -176°; C6-C8-C9-O10 -14°; C8-C9-C11-C12 -102°; hydrogen bond O7-H···O10 2.04 Å | 0.000
- 2: C4-C5-C6-O7 -161°; C5-C6-O7-H24 177°; C5-C6-C8-C9 -176°; C6-C8-C9-O10 -11°; C8-C9-C11-C12 173°; hydrogen bond O7-H···O10 2.05 Å | 0.014
- 3: C4-C5-C6-O7 21°; C5-C6-O7-H24 179°; C5-C6-C8-C9 -178°; C6-C8-C9-O10 -12°; C8-C9-C11-C12 167°; hydrogen bond O7-H···O10 2.02 Å | 0.014
- 4: C4-C5-C6-O7 -145°; C5-C6-O7-H24 54°; C5-C6-C8-C9 -71°; C6-C8-C9-O10 -22°; C8-C9-C11-C12 -101° | 0.026
- 5: C4-C5-C6-O7 41°; C5-C6-O7-H24 56°; C5-C6-C8-C9 -60°; C6-C8-C9-O10 -65°; C8-C9-C11-C12 -177° | 0.040

## COCS(=O)(=O)O

- 1: C1-O2-C3-S4 89°; O2-C3-S4-O5 173°; C3-S4-O7-H13 -82° | 0.000
- 2: C1-O2-C3-S4 176°; O2-C3-S4-O5 167°; C3-S4-O7-H13 -80° | 0.085
- 3: C1-O2-C3-S4 103°; O2-C3-S4-O5 58°; C3-S4-O7-H13 100° | 0.097
- 4: C1-O2-C3-S4 -85°; O2-C3-S4-O5 -71°; C3-S4-O7-H13 108° | 0.100
- 5: C1-O2-C3-S4 71°; O2-C3-S4-O5 32°; C3-S4-O7-H13 -104° | 0.109